## Conformers (calculated, gas phase, atoms numbered as in the SMILES, hydrogens last, machine-learned potential, ±0.4 kJ/mol)

### Clc1ccc(CO[SiH2][C@H]2CO2)cc1

conformer	shape	energy above the lowest (kJ/mol)
1	C4-C5-C6-O7 -108°; C5-C6-O7-Si8 68°; C6-O7-Si8-C9 55°; O7-Si8-C9-C10 -137°	0.0
2	C4-C5-C6-O7 67°; C5-C6-O7-Si8 65°; C6-O7-Si8-C9 56°; O7-Si8-C9-C10 -138°	0.1
3	C4-C5-C6-O7 119°; C5-C6-O7-Si8 -97°; C6-O7-Si8-C9 49°; O7-Si8-C9-C10 -141°	0.4
4	C4-C5-C6-O7 124°; C5-C6-O7-Si8 -91°; C6-O7-Si8-C9 47°; O7-Si8-C9-C10 -142°	0.5
5	C4-C5-C6-O7 61°; C5-C6-O7-Si8 59°; C6-O7-Si8-C9 -76°; O7-Si8-C9-C10 110°	0.7

### CP(C)[C@]12CCC[C@H]1[C@@H](/N=N/CN(C=O)c1nnsn1)[C@H]2N

conformer	shape	energy above the lowest (kJ/mol)
1	C1-P2-C4-C5 72°; C8-C9-N10-N11 -119°; N10-N11-C12-N13 5°; N11-C12-N13-C14 -88°; C12-N13-C14-O15 -9°	0.0
2	C1-P2-C4-C5 -176°; C8-C9-N10-N11 -118°; N10-N11-C12-N13 -141°; N11-C12-N13-C14 -101°; C12-N13-C14-O15 -3°	14.8
3	C1-P2-C4-C5 -176°; C8-C9-N10-N11 -120°; N10-N11-C12-N13 -143°; N11-C12-N13-C14 -101°; C12-N13-C14-O15 -4°	15.6
4	C1-P2-C4-C5 54°; C8-C9-N10-N11 -146°; N10-N11-C12-N13 146°; N11-C12-N13-C14 104°; C12-N13-C14-O15 3°	16.4
5	C1-P2-C4-C5 -61°; C8-C9-N10-N11 -151°; N10-N11-C12-N13 134°; N11-C12-N13-C14 -79°; C12-N13-C14-O15 -2°	22.7